Enthalpies of isomers, computed (gas phase, 298.15 K):

C9H11NO2 (±0.9 kJ/mol)

isomer	enthalpy above the lowest of these (kJ/mol)
C#C/C=C/O[C@H](C=C)NC(C)=O	2.3
C#C/C=C\O[C@H](C=C)NC(C)=O	0.0

C5H8N2O2 (±1.7 kJ/mol)

isomer	enthalpy above the lowest of these (kJ/mol)
C=C[C@H](CC(N)=O)N=O	251.7
N#C[C@H](CO)CC(N)=O	0.0

C5H11NO3S2 (±0.9 kJ/mol)

isomer	enthalpy above the lowest of these (kJ/mol)
C[S@](=O)CNC(=O)C[S@](C)=O	0.0
C[S@@](=O)CC(=O)NC[S@](C)=O	2.9

C4H7NO3 (±0.8 kJ/mol)

isomer	enthalpy above the lowest of these (kJ/mol)
CC(=O)N[C@H]1O[C@@H]1O	4.2
CC(=O)N[C@H]1O[C@H]1O	0.0

C10H17N5O5S (±1.3 kJ/mol)

isomer	enthalpy above the lowest of these (kJ/mol)
NS(=O)(=O)[C@]1(OCc2nn[nH]n2)OC[C@H]2C[C@@H](CO)C[C@H]21	5.1
NS(=O)(=O)[C@]1(OCc2nn[nH]n2)OC[C@H]2C[C@H](CO)C[C@H]21	0.0
NS(=O)(=O)[C@]1(OCc2nn[nH]n2)OC[C@H]2C[C@H](CO)C[C@@H]21	36.6
NS(=O)(=O)[C@]1(OCc2nn[nH]n2)OC[C@@H]2C[C@@H](CO)C[C@H]21	34.6

C9H14O2 (±0.9 kJ/mol)

isomer	enthalpy above the lowest of these (kJ/mol)
CC/C=C\[C@H]1C[C@H]1C(=O)OC	10.3
CC/C=C\[C@H]1C[C@@H]1C(=O)OC	9.0
CC/C=C/[C@H]1C[C@@H]1C(=O)OC	0.0
CC/C=C/[C@H]1C[C@H]1C(=O)OC	4.3